## Reaction thermochemistry (computed, gas phase, 298.15 K, machine-learned potential, ±3 kJ/mol)

reaction: type, reaction enthalpy (kJ/mol)
CS(=O)(=O)c1ccc(C(=O)OO)c([N+](=O)[O-])c1 + water (O) ⇌ CS(=O)(=O)c1ccc(C(=O)OO)cc1 + nitric acid (O[N+](=O)[O-]): reverse of the nitration of the aromatic ring with nitric acid, 85
CS(=O)(=O)c1ccc(C(N)=O)c(Cl)c1 + hydrogen chloride (Cl) ⇌ CS(=O)(=O)c1ccc(C(N)=O)cc1 + chlorine (ClCl): reverse of the chlorination of the aromatic ring, 109
CS(=O)(=O)c1ccc(C=O)c([N+](=O)[O-])c1 + water (O) ⇌ CS(=O)(=O)c1ccc(C=O)cc1 + nitric acid (O[N+](=O)[O-]): reverse of the nitration of the aromatic ring with nitric acid, 94
CS(=O)(=O)c1ccc(CO)c([N+](=O)[O-])c1 + water (O) ⇌ CS(=O)(=O)c1ccc(CO)cc1 + nitric acid (O[N+](=O)[O-]): reverse of the nitration of the aromatic ring with nitric acid, 114
CS(=O)(=O)c1ccc(O)cc1 + O=S(=O)(O)O ⇌ CS(=O)(=O)c1ccc(OS(=O)(=O)O)cc1 + water (O): reverse of the hydrolysis of the sulfonate or sulfate, 12
CS(=O)(=O)c1ccc(S(C)(=O)=O)c(Cl)c1 + hydrogen chloride (Cl) ⇌ CS(=O)(=O)c1ccc(S(C)(=O)=O)cc1 + chlorine (ClCl): reverse of the chlorination of the aromatic ring, 104
O=S(=O)(CCl)c1ccc(S)cc1 + hydrogen chloride (Cl) ⇌ CS(=O)(=O)c1ccc(S)cc1 + chlorine (ClCl): reverse of the chlorination of a saturated carbon, 97
CS(=O)(=O)c1ccc([SiH3])c(Cl)c1 + hydrogen chloride (Cl) ⇌ CS(=O)(=O)c1ccc([SiH3])cc1 + chlorine (ClCl): reverse of the chlorination of the aromatic ring, 124
CS(=O)c1ccc(C2CC2Cl)cc1 + hydrogen chloride (Cl) ⇌ CS(=O)c1ccc(C2CC2)cc1 + chlorine (ClCl): reverse of the chlorination of a saturated carbon, 114
CS(=O)c1ccc(CN)c(Cl)c1 + hydrogen chloride (Cl) ⇌ CS(=O)c1ccc(CN)cc1 + chlorine (ClCl): reverse of the chlorination of the aromatic ring, 123
Cc1ccc(S(C)=O)cc1 + toluene (Cc1ccccc1) ⇌ CS(=O)c1ccc(Cc2ccccc2)cc1 + methane (C): reverse of the exchange of groups with methane, -11
CS(=O)c1ccc(N)cc1Cl + hydrogen chloride (Cl) ⇌ CS(=O)c1ccc(N)cc1 + chlorine (ClCl): reverse of the chlorination of the aromatic ring, 122